**Electron affinities of radicals, calculated (isolated molecules, 298.15 K, machine-learned potential, ±1.9 kJ/mol)**

radical	anion	electron affinity (kJ/mol)
COC(=O)OC[S]	COC(=O)OC[S-]	237.1
[NH]CCOC(=O)OCF	[NH-]CCOC(=O)OCF	117.0
O=C(OC[S])OCCl	O=C(OC[S-])OCCl	257.3
[C]#CCCOC=O	[C-]#CCCOC=O	304.9
[CH2]C(=O)COC=O	[CH2-]C(=O)COC=O	225.8
CC(=O)[CH]OC=O	CC(=O)[CH-]OC=O	204.9
[CH2]C(=O)NCOC=O	[CH2-]C(=O)NCOC=O	196.1
CC(=O)[N]COC=O	CC(=O)[N-]COC=O	316.0